# Conformers of carboxycyclohexane, O=C(O)C1CCCCC1 (computed, gas phase, atoms numbered as in the SMILES, hydrogens last, ±0.004 eV)

conformer: shape, energy above the lowest (eV)
1: O1-C2-O3-H10 -1°; O1-C2-C4-C5 110°; C2 on C4 equatorial, 0.000
2: O1-C2-O3-H10 0°; O1-C2-C4-C5 132°; C2 on C4 axial, 0.025
3: O1-C2-O3-H10 0°; O1-C2-C4-C5 -118°; C2 on C4 equatorial, 0.026
4: O1-C2-O3-H10 179°; O1-C2-C4-C5 104°; C2 on C4 equatorial, 0.213
5: O1-C2-O3-H10 -180°; O1-C2-C4-C5 -118°; C2 on C4 equatorial, 0.246